**Calculated electron affinities of radicals (gas phase, 298.15 K, ±0.5 kcal/mol)**

| radical | anion | electron affinity (kcal/mol) |
| --- | --- | --- |
| CCc1cccc([NH])c1 | CCc1cccc([NH-])c1 | 37.1 |
| CCc1cccc([O])c1 | CCc1cccc([O-])c1 | 51.7 |
| [CH2]C(=O)Oc1cccc(CC)c1 | [CH2-]C(=O)Oc1cccc(CC)c1 | 50.0 |
| CN(C)c1cccc(C[NH])c1 | CN(C)c1cccc(C[NH-])c1 | 22.6 |
| CN(C)c1cccc(C[O])c1 | CN(C)c1cccc(C[O-])c1 | 48.3 |
| CN(C)c1cccc([NH])c1 | CN(C)c1cccc([NH-])c1 | 36.7 |
| CN(C)c1cccc([S])c1 | CN(C)c1cccc([S-])c1 | 52.2 |
| COC(=O)c1cccc(B([O])O)c1 | COC(=O)c1cccc(B([O-])O)c1 | 80.8 |